# Computed reaction thermochemistry (gas phase, 298.15 K, ±3 kJ/mol)

reaction,ΔH (kJ/mol),Gibbs energy of reaction (kJ/mol)
CC + O=CCN1CC1c1ccncc1 → CC(=O)CN1CC1c1ccncc1 + C,-46.1,-40.9
CC(=O)N1C(Cl)C1C(C)(C)C + Cl → CC(=O)N1CC1C(C)(C)C + ClCl,120.4,118.8
CC(=O)N1CC1(Cl)C=O + Cl → CC(=O)N1CC1C=O + ClCl,110.9,109.9
CC(=O)N1C(Cl)C1CN + Cl → CC(=O)N1CC1CN + ClCl,117.6,116.0
CC(=O)N1CC1(Cl)S(C)(=O)=O + Cl → CC(=O)N1CC1S(C)(=O)=O + ClCl,110.2,107.7
CC(=O)N1C(Cl)C1c1ccc(C)cc1 + Cl → CC(=O)N1CC1c1ccc(C)cc1 + ClCl,111.9,108.4
CC(=O)N1CC1c1cc([N+](=O)[O-])cs1 + O → CC(=O)N1CC1c1cccs1 + O[N+](=O)[O-],113.3,104.9
CS(=O)N1CC1NC(=O)CCl + Cl → CC(=O)NC1CN1S(C)=O + ClCl,111.2,105.9
CC(=O)O + NN1CC1 → CC(=O)NN1CC1 + O,-3.8,2.3
CC + O=CNN1CC1CO → CC(=O)NN1CC1CO + C,-39.4,-38.1